# Proton affinities (calculated, gas phase, 298.15 K, from a machine-learned potential, ±1.9 kJ/mol)

## CC(O)CC(=O)N=[N+]=[N-]

| ion formed | atom | proton affinity (kJ/mol) |
| --- | --- | --- |
| CC(O)CC(=[OH+])N=[N+]=[N-] | O | 863.2 |

## CC(O)CC(=O)OO

| ion formed | atom | proton affinity (kJ/mol) |
| --- | --- | --- |
| CC(O)CC(=[OH+])OO | O | 833.6 |

## CC(O)COS(C)(=O)=O

| ion formed | atom | proton affinity (kJ/mol) |
| --- | --- | --- |
| CC([OH2+])COS(C)(=O)=O | O | 849.6 |
| CC(O)COS(C)(=O)=[OH+] | O | 849.5 |
| CC(O)C[OH+]S(C)(=O)=O | O | 773.3 |

## CC(O)CP(=O)(O)O

| ion formed | atom | proton affinity (kJ/mol) |
| --- | --- | --- |
| CC(O)CP(O)(O)=[OH+] | O | 896.3 |

## CCC(O)CC(=O)O

| ion formed | atom | proton affinity (kJ/mol) |
| --- | --- | --- |
| CCC(O)CC(O)=[OH+] | O | 855.0 |

## CCC(O)CC(=O)OC

| ion formed | atom | proton affinity (kJ/mol) |
| --- | --- | --- |
| CCC(O)CC(=[OH+])OC | O | 882.6 |

## CCC(O)CC(N)=O

| ion formed | atom | proton affinity (kJ/mol) |
| --- | --- | --- |
| CCC(O)CC(N)=[OH+] | O | 914.6 |